Calculated positions (bohr), relaxed molecules. Atoms in the order of the SMILES, hydrogens last

# NCc1cc(N)no1

Bonds of each atom but hydrogen, with their lengths:
N1: C2 2.758, H9 1.912, H10 1.913
C2: N1 2.758, C3 2.820, H11 2.057, H12 2.059
C3: C2 2.820, C4 2.559, O8 2.536
C4: C3 2.559, C5 2.694, H13 2.032
C5: C4 2.694, N6 2.612, N7 2.475
N6: C5 2.612, H14 1.900, H15 1.906
N7: C5 2.475, O8 2.653
O8: C3 2.536, N7 2.653

Aromatic bonds: C3:C4, C3:O8, C4:C5, C5:N7, N7:O8

atom x y z
N1 -0.363 5.224 -0.957
C2 -2.020 3.054 -0.569
C3 -0.701 0.566 -0.418
C4 -0.374 -1.144 1.458
C5 1.170 -3.039 0.326
N6 2.173 -5.151 1.491
N7 1.711 -2.507 -2.030
O8 0.521 -0.185 -2.510
H9 0.941 5.305 0.439
H10 0.604 5.009 -2.593
H11 -3.084 3.326 1.170
H12 -3.377 3.001 -2.116
H13 -1.084 -1.065 3.360
H14 0.981 -5.996 2.706
H15 2.905 -6.395 0.246

# CB(C)Cc1ccc(C)cc1

Bonds of each atom but hydrogen, with their lengths:
C1: B2 2.956, H12 2.067, H13 2.068, H14 2.058
B2: C1 2.956, C3 2.964, C4 2.989
C3: B2 2.964, H15 2.066, H16 2.069, H17 2.058
C4: B2 2.989, C5 2.834, H18 2.073, H19 2.072
C5: C4 2.834, C6 2.635, C11 2.634
C6: C5 2.635, C7 2.628, H20 2.048
C7: C6 2.628, C8 2.633, H21 2.046
C8: C7 2.633, C9 2.840, C10 2.634
C9: C8 2.840, H22 2.062, H23 2.057, H24 2.058
C10: C8 2.634, C11 2.628, H25 2.046
C11: C5 2.634, C10 2.628, H26 2.047

Aromatic bonds: C5:C6, C5:C11, C6:C7, C7:C8, C8:C10, C10:C11

atom x y z
C1 2.715 -1.741 3.416
B2 2.921 1.208 3.404
C3 4.643 2.608 5.369
C4 1.396 2.825 1.406
C5 -0.235 1.401 -0.422
C6 -2.737 0.811 0.159
C7 -4.211 -0.626 -1.475
C8 -3.236 -1.522 -3.751
C9 -4.804 -3.135 -5.485
C10 -0.745 -0.910 -4.348
C11 0.729 0.524 -2.711
H12 3.245 -2.489 1.563
H13 0.736 -2.297 3.646
H14 3.840 -2.680 4.861
H15 4.043 2.111 7.283
H16 6.581 1.901 5.216
H17 4.681 4.659 5.209
H18 0.267 4.195 2.477
H19 2.781 3.986 0.393
H20 -3.548 1.486 1.914
H21 -6.150 -1.047 -0.976
H22 -4.560 -5.136 -5.049
H23 -6.805 -2.697 -5.301
H24 -4.262 -2.857 -7.451
H25 0.051 -1.554 -6.119
H26 2.657 0.975 -3.229

# FC(F)(F)c1ccc(/C=C/[C@@H]2C[C@@H]2Cl)cc1

Bonds of each atom but hydrogen, with their lengths:
F1: C2 2.525
C2: F1 2.525, F3 2.532, F4 2.537, C5 2.830
F3: C2 2.532
F4: C2 2.537
C5: C2 2.830, C6 2.635, C16 2.622
C6: C5 2.635, C7 2.614, H17 2.044
C7: C6 2.614, C8 2.648, H18 2.040
C8: C7 2.648, C9 2.769, C15 2.639
C9: C8 2.769, C10 2.529, H19 2.051
C10: C9 2.529, C11 2.777, H20 2.046
C11: C10 2.777, C12 2.871, C13 2.849, H21 2.046
C12: C11 2.871, C13 2.810, H22 2.040, H23 2.040
C13: C11 2.849, C12 2.810, Cl14 3.313, H24 2.037
Cl14: C13 3.313
C15: C8 2.639, C16 2.625, H25 2.043
C16: C5 2.622, C15 2.625, H26 2.041

Double bond: C9=C10
Aromatic bonds: C5:C6, C5:C16, C6:C7, C7:C8, C8:C15, C15:C16

atom x y z
F1 6.897 -5.222 -5.894
C2 6.760 -2.815 -5.145
F3 8.932 -2.268 -3.964
F4 6.702 -1.389 -7.243
C5 4.518 -2.329 -3.488
C6 4.407 -0.082 -2.117
C7 2.330 0.433 -0.616
C8 0.313 -1.276 -0.461
C9 -1.932 -0.796 1.087
C10 -2.615 1.446 2.036
C11 -4.896 1.809 3.577
C12 -6.409 4.235 3.321
C13 -4.959 3.735 5.676
Cl14 -2.272 5.555 6.341
C15 0.471 -3.526 -1.831
C16 2.550 -4.055 -3.344
H17 5.961 1.243 -2.211
H18 2.292 2.157 0.474
H19 -3.136 -2.419 1.437
H20 -1.483 3.112 1.675
H21 -5.963 0.106 3.960
H22 -8.445 4.133 3.399
H23 -5.642 5.642 2.059
H24 -5.963 3.248 7.380
H25 -1.060 -4.874 -1.715
H26 2.643 -5.802 -4.395

# CON(SC)C(=O)O

Bonds of each atom but hydrogen, with their lengths:
C1: O2 2.696, H9 2.053, H10 2.057, H11 2.058
O2: C1 2.696, N3 2.700
N3: O2 2.700, S4 3.181, C6 2.678
S4: N3 3.181, C5 3.398
C5: S4 3.398, H12 2.057, H13 2.054, H14 2.054
C6: N3 2.678, O7 2.258, O8 2.521
O7: C6 2.258
O8: C6 2.521, H15 1.829

Double bond: C6=O7

atom x y z
C1 -1.311 1.266 -3.878
O2 -0.422 1.583 -1.353
N3 -1.018 -0.649 0.044
S4 1.148 -2.971 -0.148
C5 3.610 -1.803 1.882
C6 -2.105 -0.070 2.422
O7 -2.257 -1.588 4.086
O8 -3.001 2.281 2.576
H9 -0.758 2.975 -4.872
H10 -3.355 1.039 -3.898
H11 -0.404 -0.369 -4.739
H12 5.114 -3.205 1.813
H13 4.322 -0.003 1.195
H14 2.910 -1.648 3.807
H15 -2.469 3.162 1.064

# NC#CCCl

Bonds of each atom but hydrogen, with their lengths:
N1: C2 2.556, H6 1.903, H7 1.903
C2: N1 2.556, C3 2.280
C3: C2 2.280, C4 2.730
C4: C3 2.730, Cl5 3.409, H8 2.051, H9 2.051
Cl5: C4 3.409

Triple bond: C2#C3

atom x y z
N1 -3.909 0.074 1.859
C2 -1.558 0.052 0.856
C3 0.588 0.058 0.087
C4 3.133 0.051 -0.901
Cl5 3.246 -0.601 -4.245
H6 -5.010 1.492 1.227
H7 -4.804 -1.603 1.775
H8 4.036 1.875 -0.651
H9 4.278 -1.396 -0.005

# C=CS[C@@H](C=C)CC(C)=O

Bonds of each atom but hydrogen, with their lengths:
C1: C2 2.522, H11 2.042, H12 2.043
C2: C1 2.522, S3 3.310, H13 2.046
S3: C2 3.310, C4 3.465
C4: S3 3.465, C5 2.825, C7 2.874, H14 2.064
C5: C4 2.825, C6 2.519, H15 2.048
C6: C5 2.519, H16 2.041, H17 2.041
C7: C4 2.874, C8 2.875, H18 2.059, H19 2.067
C8: C7 2.875, C9 2.837, O10 2.288
C9: C8 2.837, H20 2.052, H21 2.060, H22 2.066
O10: C8 2.288

Double bonds: C1=C2, C5=C6, C8=O10

atom x y z
C1 4.851 -0.682 2.927
C2 2.867 -1.749 1.794
S3 2.544 -1.871 -1.498
C4 -0.898 -1.588 -1.784
C5 -2.157 -3.820 -0.594
C6 -3.768 -3.737 1.341
C7 -1.794 0.976 -0.843
C8 -0.647 3.080 -2.431
C9 0.737 5.132 -1.045
O10 -0.870 3.056 -4.708
H11 5.066 -0.803 4.954
H12 6.308 0.276 1.863
H13 1.414 -2.706 2.871
H14 -1.166 -1.656 -3.829
H15 -1.633 -5.630 -1.395
H16 -4.331 -1.980 2.213
H17 -4.580 -5.453 2.090
H18 -1.332 1.227 1.148
H19 -3.847 1.100 -1.048
H20 1.420 6.551 -2.361
H21 -0.504 5.991 0.357
H22 2.318 4.283 -0.022